Acidities (computed, isolated molecules, 298.15 K, from a machine-learned potential, ±0.5 kcal/mol):

CC#CCC(Br)CCO:

| ion formed | atom | deprotonation enthalpy (kcal/mol) |
| --- | --- | --- |
| CC#CCC(Br)CC[O-] | O | 366.4 |

CC(=O)C(Br)CCl:

| ion formed | atom | deprotonation enthalpy (kcal/mol) |
| --- | --- | --- |
| [CH2-]C(=O)C(Br)CCl | C | 352.7 |

CC(=O)C(Br)Cc1ccccc1:

| ion formed | atom | deprotonation enthalpy (kcal/mol) |
| --- | --- | --- |
| CC(=O)[C-](Br)Cc1ccccc1 | C | 353.3 |
| [CH2-]C(=O)C(Br)Cc1ccccc1 | C | 354.3 |